**Reaction enthalpies from bond strengths (computed, isolated molecules, 298.15 K, bond dissociation enthalpies in kJ/mol, ±2 kJ/mol)**

Clc1ccc(C2OCOO2)cc1 + methane (C) -> Cc1ccc(C2OCOO2)cc1 + hydrogen chloride (Cl); broken C-Cl in Clc1ccc(C2OCOO2)cc1 406, C-H in methane (C) 438; formed C-C in Cc1ccc(C2OCOO2)cc1 433, Cl-H in hydrogen chloride (Cl) 431; ΔH 844 - 864 = -20 kJ/mol

CNc1cnns1 + hydrogen bromide (Br) -> bromomethane (CBr) + Nc1cnns1; broken C-N in CNc1cnns1 298, Br-H in hydrogen bromide (Br) 365; formed C-Br in bromomethane (CBr) 294, N-H in Nc1cnns1 371; ΔH 663 - 665 = -2 kJ/mol